## Conformers of NC[C@@H]1CC[C@@H](Cl)C[C@@H](B(O)O)C1 (computed, gas phase, atoms numbered as in the SMILES, hydrogens last, ±0.1 kcal/mol)

{"conformer": "1", "shape": "H14-N1-C2-C3 84°; N1-C2-C3-C4 -169°; C8-C9-B10-O11 125°; C9-B10-O11-H27 -2°; C9-B10-O12-H28 -1°; hydrogen bond O11-H···N1 1.98 Å", "energy_above_the_lowest_kcal_per_mol": 0.00}
{"conformer": "2", "shape": "H14-N1-C2-C3 -173°; N1-C2-C3-C4 -167°; C8-C9-B10-O11 -49°; C9-B10-O11-H27 2°; C9-B10-O12-H28 178°", "energy_above_the_lowest_kcal_per_mol": 3.58}
{"conformer": "3", "shape": "H14-N1-C2-C3 -70°; N1-C2-C3-C4 -65°; C8-C9-B10-O11 -162°; C9-B10-O11-H27 3°; C9-B10-O12-H28 -4°", "energy_above_the_lowest_kcal_per_mol": 4.83}
{"conformer": "4", "shape": "H14-N1-C2-C3 -172°; N1-C2-C3-C4 -165°; C8-C9-B10-O11 -18°; C9-B10-O11-H27 -179°; C9-B10-O12-H28 179°", "energy_above_the_lowest_kcal_per_mol": 5.67}
{"conformer": "5", "shape": "H14-N1-C2-C3 70°; N1-C2-C3-C4 62°; C8-C9-B10-O11 12°; C9-B10-O11-H27 -180°; C9-B10-O12-H28 -179°", "energy_above_the_lowest_kcal_per_mol": 6.87}